## Heats of reaction (computed, gas phase, 298.15 K, from a machine-learned potential, ±0.6 kcal/mol)

| reaction | type | reaction enthalpy (kcal/mol) |
| --- | --- | --- |
| O=CC1CC(F)OC1=O + chlorine (ClCl) -> O=CC1CC(F)(Cl)OC1=O + hydrogen chloride (Cl) | chlorination of a saturated carbon | -27.5 |
| O=CC1CC(F)OC1=O + hydrogen cyanide (C#N) -> N#CC(O)C1CC(F)OC1=O | addition of hydrogen cyanide to the carbonyl group | -14.9 |
| O=CC1CC(F)OC1=O + hydrogen ([H][H]) -> O=C1OC(F)CC1CO | hydrogenation of the C=O bond | -20.6 |
| O=CC1CC(F)OC1=O + methane (C) -> formaldehyde (C=O) + CC1CC(F)OC1=O | exchange of groups with methane | 8.0 |